**Geometry (calculated, gas phase, Å, at the energy minimum)**

34
C16H18
H -0.6578 2.2640 1.5452
H 1.8162 1.6264 1.4559
C -0.3251 -1.2911 -1.9227
C -0.6120 -2.2760 0.3594
H -1.3894 3.1224 0.1883
H 1.7522 3.4002 -1.8505
H -0.0614 -0.3295 -3.8158
C 0.6761 2.5428 -0.1606
C 0.9171 3.6415 -1.1926
H 2.7820 2.0506 0.0428
H 0.4455 -3.7202 -0.8249
H -1.4135 -5.2637 2.7100
C -1.3650 -2.0890 1.5218
C -1.1909 -4.4329 2.0557
C 0.0193 0.1102 -0.0022
H 2.2212 3.3162 1.1452
H 1.1565 4.5725 -0.6784
C -1.6523 -3.1573 2.3627
H 0.0581 0.2136 1.0745
H 0.0325 3.8152 -1.8057
C -0.4425 -4.6318 0.9006
H -2.2429 -2.9947 3.2533
C 1.9515 2.3707 0.6721
C -0.0325 -0.2123 -2.7414
C 0.3176 1.2106 -0.8116
C -0.3027 -1.1377 -0.5334
H -0.5934 -2.2460 -2.3537
H 0.5082 1.8499 -2.8579
H -0.0735 -5.6183 0.6576
H -1.7451 -1.1034 1.7553
C 0.2863 1.0285 -2.1934
C -0.4680 2.9904 0.7560
H -0.2160 3.9410 1.2286
C -0.1564 -3.5627 0.0600
SMILES: CC(C)(C)c1cccc(-c2ccccc2)c1

31
C14H16O
C -1.7084 -0.6520 1.3250
H -1.3317 -2.0091 2.9864
H -0.4781 1.1056 -0.3329
H -2.8377 -1.3632 -0.3883
H 3.7624 0.6945 -2.5232
C -2.7985 -0.4877 0.2603
H 2.2841 -2.9218 0.2969
O 1.0054 2.2992 -1.8196
C 1.8153 1.2091 -1.6902
H -2.6487 0.7126 2.7166
C 2.9451 1.3869 -2.4319
H 1.1137 4.0872 -2.8522
C 2.8250 2.6659 -3.0576
C -0.3541 -0.8093 0.6419
H -0.9134 0.4983 2.9869
H -1.4829 1.4945 1.6472
H -2.1196 -2.7734 1.5979
C 1.3461 0.1280 -0.8343
C 1.6350 3.1700 -2.6519
C 0.4463 -1.9382 0.8041
H -3.7724 -0.3692 0.7379
H 3.0882 -1.1001 -1.1530
H -3.0341 -1.6985 2.6532
H 3.5277 3.1422 -3.7172
C 2.1319 -1.0156 -0.6563
C -2.0607 -1.8596 2.1895
H -2.6195 0.3871 -0.3636
C 1.6786 -2.0369 0.1585
C 0.1167 0.2158 -0.1846
H 0.1221 -2.7531 1.4331
C -1.6840 0.5910 2.2214
SMILES: CC(C)(C)c1cccc(-c2ccco2)c1